**Calculated geometry (gas phase, Å, at the energy minimum)**

33
C14H17FS
S 3.542 1.000 1.281
H 0.257 0.508 1.595
H 2.006 -0.804 -0.502
C 0.409 0.322 -1.375
H 2.725 1.031 2.341
H -0.160 3.650 -0.625
C -0.582 -1.262 0.795
H -2.814 -3.074 2.625
H -3.708 -3.524 0.328
C 2.263 1.256 0.012
C -0.410 -0.923 -1.693
C -1.089 -1.510 -0.483
C -2.352 -2.656 1.743
H -2.599 -2.506 -1.630
C 0.443 2.772 -0.860
H -1.125 1.731 -1.921
C 0.608 -0.375 1.054
C 1.365 0.033 -0.210
H 1.291 -0.883 1.735
C -2.839 -2.896 0.462
H 0.951 2.470 1.215
H 0.976 2.994 -1.789
H -1.073 1.376 -0.205
F -0.770 -1.593 3.108
H 2.154 3.375 0.325
H -1.159 -0.696 -2.454
C -2.213 -2.324 -0.636
C 1.463 2.535 0.252
C -1.244 -1.845 1.870
H 1.021 0.553 -2.254
H 0.253 -1.680 -2.124
H 2.857 1.392 -0.896
C -0.446 1.553 -1.084

Structure: Fc1cccc2c1C[C@H]1[C@H](CCC[C@H]1S)C2

33
C14H17FS
C 1.841 2.387 1.338
C -0.779 -1.675 -2.705
C -2.704 -1.865 -0.778
C -0.566 -1.005 -1.504
C 1.969 1.412 0.170
H 1.136 3.170 1.044
C 1.315 1.687 2.586
F 0.178 -1.589 -3.652
C -1.417 -0.376 0.783
C -1.906 -2.420 -2.979
H -2.067 0.506 0.751
C -1.557 -1.109 -0.526
H -0.761 1.835 2.083
C -2.882 -2.512 -1.992
H 2.308 1.947 -0.717
H -3.463 -1.941 -0.010
H 2.802 2.864 1.530
H -1.796 -1.002 1.593
C -0.035 1.043 2.298
H 1.221 2.405 3.402
H -2.005 -2.911 -3.935
H 1.505 -0.961 -1.062
H -3.777 -3.091 -2.174
H 2.029 0.929 2.916
C -0.001 0.090 1.105
H 3.615 -0.122 -0.659
H -0.052 1.566 -0.431
S 3.307 0.228 0.592
C 0.710 -0.242 -1.280
H 0.615 -0.779 1.360
C 0.618 0.749 -0.128
H -0.404 0.512 3.178
H 1.000 0.271 -2.198

Structure: Fc1cccc2c1C[C@H]1[C@@H](CCC[C@H]1S)C2

23
C10H11FS
C 0.683 1.828 -1.707
H -0.912 -0.302 -1.943
C 0.634 -1.028 0.230
H -1.403 2.238 -1.669
H 0.499 -2.739 3.168
H 0.910 2.895 -1.769
F 2.271 -2.253 1.403
C -0.699 -0.589 0.155
C -1.165 -1.679 2.274
H 0.660 1.448 -2.731
H -2.600 -0.571 1.131
H -0.701 2.083 -0.072
H 1.860 1.457 0.083
C -1.196 0.208 -1.019
C -1.576 -0.913 1.189
C 1.824 1.152 -0.964
H 2.777 1.424 -1.419
C 1.012 -1.805 1.323
C 0.142 -2.139 2.345
H -1.864 -1.924 3.060
H -2.285 0.215 -0.975
C -0.694 1.657 -1.078
S 1.826 -0.662 -1.015

Structure: Fc1cccc2c1SCCCC2

38
C16H19FN2
F 3.439 2.460 -3.295
H -3.259 -0.898 -0.489
C 4.539 -0.446 -1.434
H -0.524 -1.766 0.912
C -2.329 -0.358 -0.689
C -2.046 1.337 2.781
H -3.565 0.353 1.621
C 4.592 0.768 -2.156
C -0.130 -0.576 -1.872
H -2.917 1.793 0.854
N -0.196 0.595 -2.581
C 2.178 0.697 -2.377
H -1.169 1.967 2.601
C 3.349 -1.081 -1.184
H 5.529 1.266 -2.353
H -2.515 -0.468 3.845
H -2.596 0.548 -1.235
H -2.127 -1.810 1.641
H -1.963 -1.384 -2.541
C -0.657 -0.752 2.807
H -0.789 0.631 0.423
H -0.378 -1.633 3.386
H 5.462 -0.876 -1.075
C -1.252 -1.172 1.466
N 0.960 -1.143 -1.409
C 3.425 1.309 -2.607
H -2.762 1.942 3.339
H -1.177 0.430 4.542
C -1.448 -1.228 -1.591
H 0.263 -0.188 2.625
H -1.260 -2.200 -1.141
C -2.641 0.915 1.442
C 2.144 -0.514 -1.656
H 3.299 -2.009 -0.634
C -1.626 0.119 3.597
C -1.686 0.035 0.638
C 0.936 1.206 -2.820
H 0.897 2.133 -3.380

Structure: Fc1cccc2nc(CCC3CCCCC3)ncc12

14
C6H4FN3
N 0.899 0.092 -2.191
N -1.177 -0.335 -1.817
H -2.118 -0.546 -2.091
C 1.597 0.349 0.224
H 1.740 0.479 2.346
N -0.224 -0.173 -2.766
C -1.137 -0.211 0.720
H 2.636 0.563 0.027
C -0.645 -0.167 -0.583
F -2.435 -0.475 0.928
C 0.701 0.109 -0.827
C 1.089 0.301 1.503
H -0.652 -0.010 2.769
C -0.274 0.022 1.758

Structure: Fc1cccc2nn[nH]c12

30
C11H11ClFN3O2S
Cl -2.401 -3.247 2.074
C 2.886 0.169 -1.217
H -0.345 -0.940 1.826
C 1.825 -0.623 -0.801
C 3.402 1.145 -0.367
N 0.106 2.409 -0.963
C 2.856 1.327 0.895
S 0.077 1.736 -3.274
O -2.776 -0.808 1.076
H -3.437 -2.498 0.109
H 1.406 -1.370 -1.461
O -0.876 -1.442 -0.124
H 4.221 1.770 -0.690
H 0.440 -2.335 1.108
H -4.309 -1.992 1.599
F 1.258 0.720 2.499
H -2.515 -0.756 -0.966
N -0.953 0.912 -2.340
H -1.022 1.104 0.962
H 3.218 2.085 1.572
C 1.258 -0.461 0.465
C -0.807 1.395 -1.122
C -3.349 -2.066 1.103
H -2.516 1.476 0.130
H 3.309 0.030 -2.202
C 0.104 -1.319 0.910
C -1.587 0.910 0.052
C 1.799 0.521 1.280
N 0.681 2.709 -2.080
C -1.951 -0.562 -0.052

Structure: Fc1ccccc1CO[C@H](Cc1nnsn1)OCCl